Calculated torsional profiles of CN(C)[C@@H]1NC(=O)NC1=O (gas phase, the rest relaxed at each angle, atoms numbered as in the SMILES, hydrogens last, ±0.1 kcal/mol):

C1-N2-C4-N5 angle (degrees): energy (kcal/mol)
0: 10.2
30: 4.6
60: 0.1
90: 1.5
120: 5.1
150: 4.7
180: 3.1
210: 5.1
240: 6.3
270: 2.4
300: 1.5
330: 6.5